**Bond strengths, calculated (isolated molecules, 298.15 K, machine-learned potential, ±2 kJ/mol)**

NS(=O)(=O)C(Cl)=CC1CCNC1NC(=O)c1cc[nH]n1:

bond: radicals formed, bond dissociation enthalpy (kJ/mol)
- N-S: amino radical ([NH2]) + O=C(NC1NCCC1C=C(Cl)[S](=O)=O)c1cc[nH]n1, 349
- C-S: N[S](=O)=O + O=C(NC1NCCC1C=[C]Cl)c1cc[nH]n1, 356
- C-H: NS(=O)(=O)C(Cl)=C[C]1CCNC1NC(=O)c1cc[nH]n1 + hydrogen atom ([H]), 375
- C-H: NS(=O)(=O)C(Cl)=CC1CCN[C]1NC(=O)c1cc[nH]n1 + hydrogen atom ([H]), 387
- C-H: NS(=O)(=O)C(Cl)=CC1C[CH]NC1NC(=O)c1cc[nH]n1 + hydrogen atom ([H]), 388
- C-Cl: NS(=O)(=O)[C]=CC1CCNC1NC(=O)c1cc[nH]n1 + chlorine atom ([Cl]), 396
- N-H: NS(=O)(=O)C(Cl)=CC1CC[N]C1NC(=O)c1cc[nH]n1 + hydrogen atom ([H]), 405
- C-N: NS(=O)(=O)C(Cl)=CC1[CH]NCC1 + [NH]C(=O)c1cc[nH]n1, 418
- C-H: NS(=O)(=O)C(Cl)=CC1[CH]CNC1NC(=O)c1cc[nH]n1 + hydrogen atom ([H]), 419
- C-N: [NH]C1NCCC1C=C(Cl)S(N)(=O)=O + O=[C]c1cc[nH]n1, 446
- C-C: [CH]=C(Cl)S(N)(=O)=O + O=C(NC1[CH]CCN1)c1cc[nH]n1, 452
- N-H: [NH]S(=O)(=O)C(Cl)=CC1CCNC1NC(=O)c1cc[nH]n1 + hydrogen atom ([H]), 454
- C-H: NS(=O)(=O)C(Cl)=[C]C1CCNC1NC(=O)c1cc[nH]n1 + hydrogen atom ([H]), 458
- N-H: NS(=O)(=O)C(Cl)=CC1CCNC1NC(=O)C1=N[N]C=C1 + hydrogen atom ([H]), 463
- C-C: NS(=O)(=O)C(Cl)=CC1CCNC1N[C]=O + [c]1cc[nH]n1, 464
- N-H: NS(=O)(=O)C(Cl)=CC1CCNC1[N]C(=O)c1cc[nH]n1 + hydrogen atom ([H]), 468
- C-H: NS(=O)(=O)C(Cl)=CC1CCNC1NC(=O)c1c[c][nH]n1 + hydrogen atom ([H]), 503
- C-H: NS(=O)(=O)C(Cl)=CC1CCNC1NC(=O)c1[c]c[nH]n1 + hydrogen atom ([H]), 512

C=CCCC(O)C(O)[SiH3]:

- C-C: allyl radical ([CH2]C=C) + [CH2]C(O)C(O)[SiH3], 316
- C-Si: C=CCCC(O)[CH]O + [SiH3], 323
- C-C: C=CCC[CH]O + O[CH][SiH3], 330
- C-H: C=C[CH]CC(O)C(O)[SiH3] + hydrogen atom ([H]), 358
- C-C: [CH2]CC=C + O[CH]C(O)[SiH3], 363
- C-H: C=CCCC(O)[C](O)[SiH3] + hydrogen atom ([H]), 372
- C-O: C=CCCC(O)[CH][SiH3] + hydroxyl radical ([OH]), 377
- Si-H: C=CCCC(O)C(O)[SiH2] + hydrogen atom ([H]), 387
- C-H: C=CCC[C](O)C(O)[SiH3] + hydrogen atom ([H]), 388
- C-O: C=CCC[CH]C(O)[SiH3] + hydroxyl radical ([OH]), 400
- O-H: C=CCCC(O)C([O])[SiH3] + hydrogen atom ([H]), 407
- C-H: C=CC[CH]C(O)C(O)[SiH3] + hydrogen atom ([H]), 415
- C-C: vinyl radical ([CH]=C) + [CH2]CC(O)C(O)[SiH3], 421
- O-H: C=CCCC([O])C(O)[SiH3] + hydrogen atom ([H]), 443
- C-H: C=[C]CCC(O)C(O)[SiH3] + hydrogen atom ([H]), 452
- C-H: [CH]=CCCC(O)C(O)[SiH3] + hydrogen atom ([H]), 466

CC(=O)OC1CC(CO)OC1=O:

- C-O: CC([O])=O + O=C1[CH]CC(CO)O1, 338
- C-C: CC(=O)OC1C[CH]OC1=O + [CH2]O, 369
- C-H: CC(=O)O[C]1CC(CO)OC1=O + hydrogen atom ([H]), 388
- C-H: CC(=O)OC1CC([CH]O)OC1=O + hydrogen atom ([H]), 391
- C-C: methyl radical ([CH3]) + O=[C]OC1CC(CO)OC1=O, 403
- C-O: [CH2]C1CC(OC(C)=O)C(=O)O1 + hydroxyl radical ([OH]), 403
- C-H: CC(=O)OC1C[C](CO)OC1=O + hydrogen atom ([H]), 405
- C-H: [CH2]C(=O)OC1CC(CO)OC1=O + hydrogen atom ([H]), 413
- C-H: CC(=O)OC1[CH]C(CO)OC1=O + hydrogen atom ([H]), 417
- C-O: acetyl radical (C[C]=O) + [O]C1CC(CO)OC1=O, 418
- O-H: CC(=O)OC1CC(C[O])OC1=O + hydrogen atom ([H]), 449